## Calculated vibrations (isolated molecules, harmonic)

### COC(=O)c1ccc(-c2ccc(F)cc2)s1, C12H9FO2S

Frequencies (harmonic, cm-1): 35, 47, 64, 72, 105, 140, 152, 175, 234, 247, 310, 345, 375, 410, 420, 432, 462, 501, 535, 594, 599, 642, 686, 728, 762, 768, 803, 828, 831, 835, 856, 925, 959, 976, 979, 1000, 1033, 1063, 1116, 1132, 1180, 1186, 1224, 1233, 1269, 1270, 1304, 1312, 1327, 1377, 1443, 1476, 1496, 1496, 1509, 1554, 1584, 1636, 1658, 1776, 3067, 3150, 3182, 3186, 3196, 3216, 3218, 3219, 3234
Zero-point energy: 479 kJ/mol
Entropy at 298.15 K (vibrations below 60 cm^-1 counted as 60): 503.1 J/(mol K)
Rotational constants (GHz): 1.733, 0.189, 0.172

### O=C(Cc1ccc(Cl)cc1)SCc1ccncc1, C14H12ClNOS

Frequencies (harmonic, cm-1): 12, 34, 38, 60, 64, 99, 127, 156, 172, 234, 268, 303, 333, 348, 374, 383, 397, 414, 484, 493, 507, 572, 594, 640, 653, 675, 691, 718, 749, 758, 819, 823, 834, 840, 851, 878, 889, 951, 961, 978, 983, 1001, 1009, 1036, 1063, 1091, 1104, 1120, 1126, 1168, 1199, 1208, 1220, 1230, 1242, 1261, 1284, 1287, 1314, 1341, 1368, 1439, 1443, 1460, 1475, 1530, 1530, 1610, 1621, 1644, 1645, 1745, 3062, 3076, 3124, 3141, 3169, 3170, 3181, 3183, 3190, 3204, 3211, 3215
Zero-point energy: 598 kJ/mol
Entropy at 298.15 K (vibrations below 60 cm^-1 counted as 60): 539.8 J/(mol K)
Rotational constants (GHz): 0.505, 0.303, 0.230

### CO/C(CCN)=N/CC(C)C, C8H18N2O

Frequencies (harmonic, cm-1): 19, 44, 66, 82, 110, 141, 196, 215, 224, 240, 266, 285, 302, 329, 374, 419, 441, 478, 484, 620, 692, 788, 841, 859, 878, 916, 929, 931, 966, 983, 1017, 1050, 1106, 1129, 1158, 1168, 1180, 1185, 1204, 1229, 1241, 1278, 1309, 1326, 1352, 1376, 1389, 1396, 1401, 1406, 1420, 1474, 1481, 1489, 1495, 1498, 1503, 1509, 1510, 1515, 1521, 1667, 1736, 2994, 3022, 3026, 3040, 3054, 3055, 3058, 3067, 3095, 3101, 3104, 3112, 3117, 3124, 3132, 3165, 3495, 3580
Zero-point energy: 689 kJ/mol
Entropy at 298.15 K (vibrations below 60 cm^-1 counted as 60): 485.0 J/(mol K)
Rotational constants (GHz): 1.329, 0.667, 0.529